Acidities (computed, gas phase, 298.15 K, ±2 kJ/mol)

COC(=O)c1cccc(S(=O)(=O)NCS)c1

ion formed,atom,deprotonation enthalpy (kJ/mol)
COC(=O)c1cccc(S(=O)(=O)NC[S-])c1,S,1387.5
COC(=O)c1cccc(S(=O)(=O)[N-]CS)c1,N,1400.7

NC(=O)c1cc(C(N)=O)on1

ion formed,atom,deprotonation enthalpy (kJ/mol)
[NH-]C(=O)c1cc(C(N)=O)no1,N,1446.6

NCOC(=O)c1cccc(CO)c1

ion formed,atom,deprotonation enthalpy (kJ/mol)
NCOC(=O)c1cccc(C[O-])c1,O,1524.4

CS(=O)(=O)CC(=O)OCBr

ion formed,atom,deprotonation enthalpy (kJ/mol)
CS(=O)(=O)[CH-]C(=O)OCBr,C,1390.6
[CH2-]S(=O)(=O)CC(=O)OCBr,C,1491.6

C#Cc1cc(C(C)(C)C)cc(Cl)n1

ion formed,atom,deprotonation enthalpy (kJ/mol)
[C-]#Cc1cc(C(C)(C)C)cc(Cl)n1,C,1525.6